Computed bonds broken and formed (isolated molecules, 298.15 K, bond dissociation enthalpies in kJ/mol, from a machine-learned potential, ±2 kJ/mol)

CC(CCC1CC1)N=[N+]=[N-] + [H][H] -> CC(C)N=[N+]=[N-] + CC1CC1: ΔH -39.1 kJ/mol
  broken: C-C in CC(CCC1CC1)N=[N+]=[N-] 368.2, H-H in [H][H] 435.4
  formed: C-H in CC(C)N=[N+]=[N-] 430.5, C-H in CC1CC1 412.2

CC(CCC1CC1)OP(=O)(O)O + [H][H] -> CC1CC1 + CC(C)OP(=O)(O)O: ΔH -39.7 kJ/mol
  broken: C-C in CC(CCC1CC1)OP(=O)(O)O 369.6, H-H in [H][H] 435.4
  formed: C-H in CC1CC1 412.2, C-H in CC(C)OP(=O)(O)O 432.5

CC(CCC1CC1)[N+](=O)[O-] + S -> SC1CC1 + CCC(C)[N+](=O)[O-]: ΔH 19.6 kJ/mol
  broken: C-C in CC(CCC1CC1)[N+](=O)[O-] 415.6, S-H in S 380.5
  formed: C-S in SC1CC1 349.3, C-H in CCC(C)[N+](=O)[O-] 427.2